**Bond strengths, calculated (isolated molecules, 298.15 K, some bonds left out, ±2 kJ/mol)**

CCC(O)C(O)Cc1ccc(C)cc1:

bond	radicals formed	bond dissociation enthalpy (kJ/mol)
C-H	CCC(O)C(O)Cc1c[c]c(C)cc1 + hydrogen atom, [H]	470.7
C-H	CCC(O)C(O)Cc1[c]cc(C)cc1 + hydrogen atom, [H]	470.6
O-H	CCC(O)C([O])Cc1ccc(C)cc1 + hydrogen atom, [H]	446.8
O-H	CCC([O])C(O)Cc1ccc(C)cc1 + hydrogen atom, [H]	443.1
C-C	[CH2]C(O)C(O)CC + Cc1cc[c]cc1	439.0
C-C	CCC(O)C(O)Cc1cc[c]cc1 + methyl radical, [CH3]	432.8
C-H	[CH2]CC(O)C(O)Cc1ccc(C)cc1 + hydrogen atom, [H]	424.8
C-H	C[CH]C(O)C(O)Cc1ccc(C)cc1 + hydrogen atom, [H]	418.5
C-O	CCC(O)[CH]Cc1ccc(C)cc1 + hydroxyl radical, [OH]	410.5
C-O	CC[CH]C(O)Cc1ccc(C)cc1 + hydroxyl radical, [OH]	409.8
C-H	CCC(O)[C](O)Cc1ccc(C)cc1 + hydrogen atom, [H]	398.1
C-H	CC[C](O)C(O)Cc1ccc(C)cc1 + hydrogen atom, [H]	394.3
C-H	CCC(O)C(O)[CH]c1ccc(C)cc1 + hydrogen atom, [H]	383.8
C-C	methyl radical, [CH3] + [CH2]C(O)C(O)Cc1ccc(C)cc1	377.7
C-H	[CH2]c1ccc(CC(O)C(O)CC)cc1 + hydrogen atom, [H]	374.5
C-C	ethyl radical, [CH2]C + Cc1ccc(CC(O)[CH]O)cc1	360.1
C-C	CC[CH]O + Cc1ccc(C[CH]O)cc1	359.2
C-C	CCC(O)[CH]O + [CH2]c1ccc(C)cc1	314.4

NNC1CCCCN1:

bond	radicals formed	bond dissociation enthalpy (kJ/mol)
C-H	NNC1[CH]CCCN1 + hydrogen atom, [H]	418.5
C-H	NNC1CC[CH]CN1 + hydrogen atom, [H]	416.2
C-H	NNC1C[CH]CCN1 + hydrogen atom, [H]	412.4
N-H	NNC1CCCC[N]1 + hydrogen atom, [H]	393.8
C-H	NN[C]1CCCCN1 + hydrogen atom, [H]	385.5
C-H	NNC1CCC[CH]N1 + hydrogen atom, [H]	384.1
N-H	[NH]NC1CCCCN1 + hydrogen atom, [H]	342.3
N-H	N[N]C1CCCCN1 + hydrogen atom, [H]	332.5
N-N	amino radical, [NH2] + [NH]C1CCCCN1	276.3
C-N	[NH]N + [CH]1CCCCN1	268.7

CC(C)CC(=O)OO[N+](=O)[O-]:

bond	radicals formed	bond dissociation enthalpy (kJ/mol)
C-H	[CH2]C(C)CC(=O)OO[N+](=O)[O-] + hydrogen atom, [H]	427.3
C-H	C[C](C)CC(=O)OO[N+](=O)[O-] + hydrogen atom, [H]	405.4
C-H	CC(C)[CH]C(=O)OO[N+](=O)[O-] + hydrogen atom, [H]	396.5
C-C	methyl radical, [CH3] + C[CH]CC(=O)OO[N+](=O)[O-]	374.3
C-C	isopropyl radical, C[CH]C + [CH2]C(=O)OO[N+](=O)[O-]	359.4
O-O	CC(C)CC([O])=O + [O][N+](=O)[O-]	129.1
N-O	CC(C)CC(=O)O[O] + O=[N+][O-]	121.4

C#CCNC(=O)C(S)CC(N)=O:

bond	radicals formed	bond dissociation enthalpy (kJ/mol)
C-H	[C]#CCNC(=O)C(S)CC(N)=O + hydrogen atom, [H]	558.1
C-C	[C]#C + [CH2]NC(=O)C(S)CC(N)=O	483.6
N-H	C#CCNC(=O)C(S)CC([NH])=O + hydrogen atom, [H]	473.0
N-H	C#CC[N]C(=O)C(S)CC(N)=O + hydrogen atom, [H]	461.0
C-N	C#CC[NH] + NC(=O)CC(S)[C]=O	422.5
C-N	C#CCNC(=O)C(S)C[C]=O + amino radical, [NH2]	422.2
C-H	C#CCNC(=O)C(S)[CH]C(N)=O + hydrogen atom, [H]	397.1
C-C	C#CCNC(=O)C([CH2])S + N[C]=O	375.8
S-H	C#CCNC(=O)C([S])CC(N)=O + hydrogen atom, [H]	365.5
C-H	C#CCNC(=O)[C](S)CC(N)=O + hydrogen atom, [H]	356.8
C-N	C#C[CH2] + [NH]C(=O)C(S)CC(N)=O	354.4
C-C	C#CCN[C]=O + NC(=O)C[CH]S	352.4
C-H	C#C[CH]NC(=O)C(S)CC(N)=O + hydrogen atom, [H]	345.3
C-C	C#CCNC(=O)[CH]S + [CH2]C(N)=O	332.1
C-S	C#CCNC(=O)[CH]CC(N)=O + sulfanyl radical, [SH]	284.9

Cc1ccnc(C)c1C:

bond	radicals formed	bond dissociation enthalpy (kJ/mol)
C-H	Cc1[c]cnc(C)c1C + hydrogen atom, [H]	472.8
C-H	Cc1c[c]nc(C)c1C + hydrogen atom, [H]	448.3
C-C	Cc1[c]c(C)ncc1 + methyl radical, [CH3]	428.4
C-C	methyl radical, [CH3] + Cc1[c]ccnc1C	427.1
C-C	Cc1[c]nccc1C + methyl radical, [CH3]	410.9
C-H	[CH2]c1nccc(C)c1C + hydrogen atom, [H]	380.4
C-H	[CH2]c1ccnc(C)c1C + hydrogen atom, [H]	380.0
C-H	[CH2]c1c(C)ccnc1C + hydrogen atom, [H]	370.8

Cc1occc1CO:

bond	radicals formed	bond dissociation enthalpy (kJ/mol)
C-H	Cc1o[c]cc1CO + hydrogen atom, [H]	501.0
C-H	Cc1oc[c]c1CO + hydrogen atom, [H]	500.7
C-C	methyl radical, [CH3] + OCc1[c]occ1	470.6
C-C	Cc1[c]cco1 + [CH2]O	442.5
O-H	Cc1occc1C[O] + hydrogen atom, [H]	442.0
C-H	[CH2]c1occc1CO + hydrogen atom, [H]	361.5
C-H	Cc1occc1[CH]O + hydrogen atom, [H]	358.6
C-O	[CH2]c1ccoc1C + hydroxyl radical, [OH]	340.8